A distorted molecule: computed positions (nm), relaxed positions (nm), forces (kJ/mol/nm, ±9) and work on the way back, half of force times distance (kJ/mol); atoms in the order of the SMILES, hydrogens last

# NCc1cccc(S)c1

18
positions, relaxed positions, forces, work
N -0.1773 -0.1935 -0.1480 -0.1682 -0.1930 -0.1391 256 360 -548 -1.2
C -0.0384 -0.1467 -0.1333 -0.0275 -0.1534 -0.1373 423 -3330 -143 13.7
C -0.0120 -0.0259 -0.0507 -0.0056 -0.0353 -0.0463 6144 -5191 1851 48.1
C -0.0937 0.0788 -0.0434 -0.0960 0.0709 -0.0444 -4277 2358 -174 -4.3
C -0.0710 0.1901 0.0392 -0.0729 0.1801 0.0381 -2774 391 -617 1.0
C 0.0453 0.1870 0.1174 0.0398 0.1854 0.1193 -8440 11153 1873 16.1
C 0.1262 0.1006 0.1138 0.1301 0.0794 0.1183 11950 -14761 -914 177.7
S 0.2697 0.0833 0.2295 0.2758 0.0770 0.2177 -970 38 -1078 3.3
C 0.1189 -0.0500 0.0188 0.1067 -0.0305 0.0357 -14400 19722 1992 297.0
H -0.2031 -0.2631 -0.2235 -0.1825 -0.2680 -0.2053 1044 1150 1446 21.1
H -0.1951 -0.2283 -0.0563 -0.1954 -0.2280 -0.0481 -914 -683 219 0.9
H 0.0376 -0.2371 -0.1092 0.0407 -0.2337 -0.1072 -1602 1691 427 0.8
H 0.0064 -0.1261 -0.2230 -0.0004 -0.1253 -0.2393 317 766 -2846 22.4
H -0.1950 0.0528 -0.0984 -0.1842 0.0662 -0.1067 1896 1231 1069 14.0
H -0.1543 0.2731 0.0589 -0.1430 0.2624 0.0396 2009 -1918 -697 28.3
H 0.0590 0.2708 0.1959 0.0570 0.2711 0.1830 -278 -1177 -1326 8.7
H 0.2462 0.1966 0.2938 0.2491 0.1884 0.2865 26 365 272 -2.5
H 0.1702 -0.1179 0.0120 0.1764 -0.1135 0.0358 9590 -12164 -805 -6.6

Sum of the work: 638.7 kJ/mol. Energy above the relaxed shape: 627.1 kJ/mol